Proton affinities of C=Cc1c(N)cnn1C (calculated, isolated molecules, 298.15 K, from a machine-learned potential, ±0.5 kcal/mol)

ion formed	atom	proton affinity (kcal/mol)
C=Cc1c(N)c[nH+]n1C	N	224.4
C=Cc1c([NH3+])cnn1C	N	213.2